Geometry (computed, isolated molecules, Å, at the energy minimum)

25
C11H12O2
H 3.1175 -1.1591 0.9779
C 2.8776 -2.1221 0.5506
H -3.0865 3.8088 -0.1372
H 0.7022 -0.7738 1.4277
H 1.8404 -2.7786 2.4048
C -2.4274 2.9556 -0.2044
H -0.2800 1.4877 -2.3960
H 1.2425 -3.0013 -0.6238
O -1.8764 3.6572 -2.3797
H -1.3187 3.4120 -3.1211
C -0.8497 1.6659 -1.4927
H 2.3359 -4.1438 1.3101
H -0.5591 -1.7896 0.7734
C 2.1091 -3.0936 1.4070
C -2.2880 2.0649 0.8482
H -2.8507 2.2233 1.7570
H 3.6202 -2.5155 -0.1252
O 0.8003 -0.5454 -1.6702
C -0.7111 0.7714 -0.4301
C -1.4320 0.9715 0.7449
H -1.3365 0.2872 1.5744
C -1.7027 2.7513 -1.3775
C 1.4366 -2.4043 0.2551
C 0.4137 -1.3456 0.5413
C 0.2229 -0.3840 -0.6144
SMILES: O=C(CC1CC1)c1cccc(O)c1